A distorted molecule: calculated positions (Å), displacements from the relaxed shape (Å), forces (eV/Å, ±0.009) and work on the way back, half of force times distance (eV); atoms in the order of the SMILES, hydrogens last

**CC(=O)OCC([SiH3])=S**

atom x y z dx dy dz Fx Fy Fz work
C1 0.49 2.17 1.27 -0.12 -0.03 0.19 7.56 0.37 -0.64 0.52
C2 -0.07 0.79 1.09 0.05 -0.10 0.03 0.00 7.50 -2.06 0.41
O3 -0.14 0.07 1.97 -0.02 0.00 0.03 -0.27 -6.21 4.67 -0.07
O4 -0.73 0.87 -0.03 0.06 0.14 0.07 -1.88 -4.03 -2.48 0.43
C5 -1.52 -0.61 -0.25 -0.01 -0.10 -0.05 -7.31 13.01 -0.54 0.60
C6 -0.79 -1.57 -0.48 -0.18 0.10 0.06 11.24 -10.51 -3.23 1.63
Si7 1.13 -1.35 -1.17 0.05 -0.02 0.13 -3.89 1.01 -2.55 0.27
S8 -1.07 -3.15 -0.23 0.07 0.04 0.10 -0.77 -0.52 0.15 0.03
H9 1.45 2.28 0.31 0.05 0.11 -0.02 -2.57 -0.36 2.79 0.11
H10 -0.12 2.91 0.93 -0.05 -0.10 0.13 -1.95 1.85 -0.54 0.08
H11 1.10 2.51 2.26 0.07 0.14 0.20 -1.89 -1.38 -2.26 0.39
H12 -2.07 -0.63 0.59 -0.01 0.08 -0.13 -1.95 -0.14 3.25 0.21
H13 -2.29 -0.40 -1.06 -0.08 -0.04 -0.04 1.25 0.14 0.65 0.07
H14 1.77 -0.59 -0.19 -0.13 -0.06 0.18 1.13 0.96 1.05 0.01
H15 1.58 -2.70 -1.32 -0.14 -0.09 0.26 0.39 -0.36 -0.24 0.04
H16 0.80 -0.46 -2.58 -0.09 0.09 -0.04 0.92 -1.34 1.97 0.14

Sum of the work: 4.86 eV. Energy above the relaxed shape: 4.84 eV